Calculated positions (Å) and forces (eV/Å, ±0.009), distorted molecules. Atoms in the order of the SMILES, hydrogens last

C=C[C@H](S/C=C/CCl)[S@@](C)=O:

Energy above the relaxed shape: 0.262 eV

| atom | x (Å) | y (Å) | z (Å) | Fx (eV/Å) | Fy (eV/Å) | Fz (eV/Å) |
| --- | --- | --- | --- | --- | --- | --- |
| C1 | -1.484 | 2.269 | 2.301 | 0.229 | -0.060 | 0.176 |
| C2 | -1.424 | 1.046 | 1.739 | -1.009 | 0.518 | 1.116 |
| C3 | -0.311 | 0.601 | 0.887 | 0.289 | 0.017 | -0.866 |
| S4 | -0.955 | -0.528 | -0.373 | 0.535 | 0.135 | -0.751 |
| C5 | 0.353 | -0.425 | -1.609 | -0.666 | -0.145 | 0.877 |
| C6 | 0.078 | -0.451 | -2.911 | -2.390 | -0.276 | 0.700 |
| C7 | 1.100 | -0.536 | -3.926 | 1.834 | -0.749 | 0.010 |
| Cl8 | 1.034 | 0.848 | -4.983 | -0.016 | 0.999 | -0.797 |
| S9 | 1.051 | -0.128 | 1.879 | 0.048 | 1.011 | 0.952 |
| C10 | 0.152 | -1.454 | 2.629 | -0.149 | 0.411 | 1.334 |
| O11 | 2.030 | -0.705 | 0.954 | 0.386 | -0.489 | -0.598 |
| H12 | -0.698 | 3.030 | 2.143 | -0.554 | -0.565 | 0.003 |
| H13 | -2.290 | 2.526 | 3.001 | 0.365 | -0.110 | -0.482 |
| H14 | -2.229 | 0.321 | 1.975 | 0.628 | 0.439 | -0.255 |
| H15 | 0.166 | 1.467 | 0.396 | -0.119 | -0.375 | 0.165 |
| H16 | 1.335 | -0.452 | -1.163 | 0.217 | 0.051 | -0.198 |
| H17 | -1.001 | -0.459 | -3.227 | 1.177 | 0.085 | 0.222 |
| H18 | 1.019 | -1.408 | -4.577 | -0.080 | 0.012 | 0.243 |
| H19 | 2.100 | -0.540 | -3.440 | -0.582 | -0.081 | -0.434 |
| H20 | 0.852 | -2.055 | 3.222 | -0.173 | 0.244 | -0.263 |
| H21 | -0.308 | -2.012 | 1.867 | -0.453 | -0.981 | -1.013 |
| H22 | -0.638 | -1.038 | 3.278 | 0.482 | -0.085 | -0.142 |

O=C(O)CCC(=O)/C=C(/O)CO:

Energy above the relaxed shape: 3.405 eV

| atom | x (Å) | y (Å) | z (Å) | Fx (eV/Å) | Fy (eV/Å) | Fz (eV/Å) |
| --- | --- | --- | --- | --- | --- | --- |
| O1 | 0.214 | 1.817 | -2.466 | -3.337 | 5.197 | 2.560 |
| C2 | 0.870 | 0.918 | -2.725 | 4.092 | -3.060 | 2.468 |
| O3 | 0.873 | 0.361 | -3.832 | -2.392 | -1.698 | -9.378 |
| C4 | 2.012 | 0.181 | -1.861 | -2.809 | 2.744 | 0.341 |
| C5 | 1.717 | 0.714 | -0.387 | 0.585 | -6.183 | -2.158 |
| C6 | 0.519 | -0.063 | 0.123 | -3.671 | 0.121 | -0.564 |
| O7 | -0.267 | -0.809 | -0.589 | 3.218 | 1.902 | 1.787 |
| C8 | 0.151 | 0.312 | 1.485 | -1.623 | -1.793 | 0.372 |
| C9 | -0.944 | -0.224 | 2.155 | 3.714 | 2.133 | -2.570 |
| O10 | -1.214 | 0.220 | 3.351 | 1.584 | 1.156 | 0.354 |
| C11 | -1.776 | -1.173 | 1.472 | -4.431 | -0.826 | 0.333 |
| O12 | -2.816 | -1.403 | 2.569 | -3.954 | -1.174 | -3.538 |
| H13 | 0.168 | 0.832 | -4.649 | 2.852 | -1.678 | 4.092 |
| H14 | 2.895 | 0.716 | -2.134 | 0.907 | -0.235 | -0.630 |
| H15 | 1.977 | -0.893 | -2.143 | 0.239 | 0.847 | 0.885 |
| H16 | 2.526 | 0.212 | 0.138 | 0.412 | 0.820 | 0.765 |
| H17 | 1.678 | 1.744 | -0.328 | -0.155 | 1.894 | 0.251 |
| H18 | 0.676 | 1.030 | 2.041 | 0.996 | 0.846 | 0.330 |
| H19 | -1.997 | -0.180 | 3.648 | -1.979 | -1.046 | 0.604 |
| H20 | -2.349 | -0.775 | 0.549 | 1.396 | -0.496 | 1.470 |
| H21 | -1.287 | -2.110 | 1.230 | -0.008 | 0.029 | -0.078 |
| H22 | -3.799 | -1.536 | 2.050 | 4.364 | 0.498 | 2.305 |

O=C(O)[C@H](NO)c1cccs1:

Energy above the relaxed shape: 1.325 eV

| atom | x (Å) | y (Å) | z (Å) | Fx (eV/Å) | Fy (eV/Å) | Fz (eV/Å) |
| --- | --- | --- | --- | --- | --- | --- |
| O1 | -1.745 | 0.200 | -2.068 | 2.189 | 0.479 | 0.823 |
| C2 | -0.720 | 0.664 | -1.571 | -4.182 | 2.640 | -1.566 |
| O3 | -0.582 | 2.067 | -1.464 | 2.720 | -3.242 | 1.203 |
| C4 | 0.391 | -0.029 | -0.985 | 1.938 | 1.133 | 2.020 |
| N5 | 0.374 | -1.370 | -1.247 | -2.540 | -2.171 | -3.835 |
| O6 | 0.674 | -1.580 | -2.726 | -2.233 | 0.181 | 0.731 |
| C7 | 0.366 | 0.118 | 0.526 | 0.792 | 0.473 | -0.818 |
| C8 | -0.491 | -0.383 | 1.417 | -5.395 | -2.415 | -1.936 |
| C9 | -0.342 | -0.032 | 2.749 | 1.638 | -0.026 | -1.616 |
| C10 | 0.801 | 0.631 | 2.882 | 2.901 | 2.143 | 0.921 |
| S11 | 1.575 | 1.000 | 1.330 | -0.073 | -0.041 | 1.555 |
| H12 | -1.331 | 2.388 | -1.872 | -2.638 | 1.224 | -1.359 |
| H13 | 1.295 | 0.451 | -1.324 | 0.495 | 0.481 | -0.321 |
| H14 | 1.086 | -1.864 | -0.844 | 2.209 | -1.223 | 1.291 |
| H15 | -0.259 | -1.700 | -3.117 | 2.019 | 0.260 | 1.109 |
| H16 | -1.475 | -0.959 | 1.078 | 2.386 | 1.134 | 0.541 |
| H17 | -0.897 | -0.417 | 3.501 | -1.693 | -0.852 | 2.222 |
| H18 | 1.309 | 0.956 | 3.816 | -0.532 | -0.179 | -0.968 |

C[S@](=O)[C@H](O)CC(N)=O:

Energy above the relaxed shape: 0.152 eV

| atom | x (Å) | y (Å) | z (Å) | Fx (eV/Å) | Fy (eV/Å) | Fz (eV/Å) |
| --- | --- | --- | --- | --- | --- | --- |
| C1 | 2.619 | 0.731 | -0.359 | -0.986 | 3.275 | 1.108 |
| S2 | 0.841 | 0.864 | -0.522 | -0.033 | 0.064 | 0.047 |
| O3 | 0.397 | 2.053 | 0.262 | -0.010 | -0.005 | -0.018 |
| C4 | 0.462 | -0.609 | 0.526 | -0.010 | 0.002 | -0.021 |
| O5 | 0.775 | -1.765 | -0.183 | -0.005 | -0.006 | -0.014 |
| C6 | -1.000 | -0.502 | 0.941 | 0.004 | -0.019 | 0.002 |
| C7 | -1.863 | -0.534 | -0.300 | -0.017 | 0.018 | -0.006 |
| N8 | -2.572 | 0.584 | -0.564 | 0.024 | 0.016 | 0.030 |
| O9 | -1.878 | -1.523 | -1.022 | 0.005 | -0.011 | 0.002 |
| H10 | 2.891 | -0.184 | -0.663 | 1.042 | -3.451 | -1.143 |
| H11 | 3.067 | 1.493 | -0.990 | -0.009 | 0.063 | 0.022 |
| H12 | 2.878 | 0.900 | 0.685 | -0.020 | 0.052 | -0.009 |
| H13 | 1.109 | -0.541 | 1.402 | 0.011 | -0.003 | 0.017 |
| H14 | -0.015 | -2.003 | -0.699 | 0.016 | 0.008 | 0.013 |
| H15 | -1.142 | 0.406 | 1.522 | 0.000 | 0.002 | 0.000 |
| H16 | -1.246 | -1.371 | 1.550 | 0.001 | 0.012 | -0.004 |
| H17 | -2.320 | 1.442 | -0.104 | -0.004 | -0.011 | -0.007 |
| H18 | -3.029 | 0.639 | -1.457 | -0.011 | -0.006 | -0.020 |